Computed positions (Å), relaxed molecules. Atoms in the order of the SMILES, hydrogens last

# CC(=O)O[C@H](C[C@@H]1CO1)C(C)=O

Double bonds: C2=O3, C10=O12

C1: at (-0.885, 3.379, 0.514)
C2: at (-0.940, 1.912, 0.802)
O3: at (-1.576, 1.386, 1.679)
O4: at (-0.183, 1.212, -0.070)
C5: at (-0.258, -0.202, 0.106)
C6: at (0.685, -0.820, -0.912)
C7: at (2.114, -0.460, -0.632)
C8: at (3.191, -1.423, -0.838)
O9: at (2.704, -1.144, 0.479)
C10: at (-1.680, -0.700, -0.142)
C11: at (-2.097, -1.902, 0.654)
O12: at (-2.391, -0.157, -0.953)
H13: at (0.148, 3.709, 0.437)
H14: at (-1.401, 3.920, 1.299)
H15: at (-1.369, 3.564, -0.443)
H16: at (0.050, -0.458, 1.121)
H17: at (0.583, -1.905, -0.881)
H18: at (0.394, -0.474, -1.906)
H19: at (2.356, 0.595, -0.672)
H20: at (4.195, -1.072, -1.036)
H21: at (2.949, -2.410, -1.212)
H22: at (-2.266, -1.577, 1.682)
H23: at (-3.011, -2.323, 0.247)
H24: at (-1.307, -2.653, 0.675)

# COC[C@H](O)/C=C\P(C)C

Double bond: C6=C7

C1: at (-3.623, 1.671, 0.211)
O2: at (-2.954, 0.535, -0.288)
C3: at (-1.769, 0.264, 0.428)
C4: at (-1.187, -1.015, -0.144)
O5: at (-2.152, -2.051, -0.094)
C6: at (-0.009, -1.461, 0.666)
C7: at (1.259, -1.077, 0.483)
P8: at (1.814, 0.054, -0.828)
C9: at (3.309, -0.866, -1.370)
C10: at (2.637, 1.314, 0.232)
H11: at (-3.893, 1.537, 1.263)
H12: at (-4.525, 1.802, -0.378)
H13: at (-2.999, 2.565, 0.119)
H14: at (-1.992, 0.130, 1.494)
H15: at (-1.050, 1.083, 0.316)
H16: at (-0.889, -0.818, -1.178)
H17: at (-2.972, -1.666, -0.419)
H18: at (-0.262, -2.134, 1.479)
H19: at (2.015, -1.456, 1.169)
H20: at (3.944, -1.142, -0.526)
H21: at (3.884, -0.245, -2.055)
H22: at (3.008, -1.768, -1.899)
H23: at (3.304, 0.856, 0.964)
H24: at (1.884, 1.902, 0.755)
H25: at (3.215, 1.987, -0.402)